Distorted molecules, calculated positions (Å), relaxed positions (Å), forces (meV/Å, ±9) and work on the way back, half of force times distance (meV). Atoms in the order of the SMILES, hydrogens last

## CS(=O)(=O)/C=C\OCc1ccc(C(F)(F)F)cc1

atom,x (Å),y (Å),z (Å),x0 (Å),y0 (Å),z0 (Å),Fx (meV/Å),Fy (meV/Å),Fz (meV/Å),work (meV)
C1,2.495,1.976,3.144,2.495,1.976,3.144,6,-35,5,0
S2,1.681,0.411,3.099,1.681,0.411,3.099,-8,4,46,0
O3,2.206,-0.317,1.981,2.206,-0.317,1.981,-2,-6,-7,0
O4,1.730,-0.161,4.412,1.730,-0.161,4.412,-2,18,-41,0
C5,0.000,0.805,2.794,0.000,0.805,2.794,28,-12,16,0
C6,-0.427,1.359,1.657,-0.427,1.359,1.657,0,10,-15,0
O7,0.418,1.788,0.703,0.418,1.788,0.703,1,-18,-10,0
C8,-0.157,1.881,-0.600,-0.157,1.881,-0.600,-55,49,-27,0
C9,-0.467,0.529,-1.185,-0.467,0.529,-1.185,42,432,138,0
C10,0.256,-0.595,-0.794,0.256,-0.595,-0.794,-195,2353,415,0
C11,-0.083,-1.746,-1.395,-0.027,-1.833,-1.365,3557,-5512,1952,369
C12,-1.022,-1.942,-2.326,-1.022,-1.942,-2.326,-1839,709,-1545,0
C13,-1.359,-3.266,-2.943,-1.359,-3.266,-2.943,185,-101,126,0
F14,-0.485,-4.218,-2.614,-0.485,-4.218,-2.614,-13,6,-4,0
F15,-1.383,-3.191,-4.281,-1.383,-3.191,-4.281,-4,48,52,0
F16,-2.572,-3.692,-2.563,-2.572,-3.692,-2.563,21,50,1,0
C17,-1.748,-0.821,-2.720,-1.748,-0.821,-2.720,-339,51,-317,0
C18,-1.472,0.409,-2.144,-1.472,0.409,-2.144,-1,3,-6,0
H19,3.546,1.759,3.327,3.546,1.759,3.327,-2,2,-2,0
H20,2.079,2.564,3.957,2.079,2.564,3.957,0,10,4,0
H21,2.362,2.462,2.183,2.362,2.462,2.183,-2,12,-10,0
H22,-0.687,0.531,3.577,-0.687,0.531,3.577,-6,-1,6,0
H23,-1.485,1.517,1.469,-1.485,1.517,1.469,-14,3,-5,0
H24,0.588,2.402,-1.197,0.588,2.402,-1.197,2,3,0,0
H25,-1.060,2.497,-0.560,-1.060,2.497,-0.560,6,8,7,0
H26,1.026,-0.512,-0.039,1.026,-0.512,-0.039,-2,-192,-44,0
H27,0.530,-2.706,-1.060,0.530,-2.706,-1.060,-1326,2052,-726,0
H28,-2.525,-0.914,-3.466,-2.525,-0.914,-3.466,-34,56,-14,0
H29,-2.041,1.280,-2.443,-2.041,1.280,-2.443,-3,-5,4,0

Sum of the work: 369 meV. Energy above the relaxed shape: 385 meV

## NC[C@H]1CC[C@@H](Oc2ccccc2)CC1

atom,x (Å),y (Å),z (Å),x0 (Å),y0 (Å),z0 (Å),Fx (meV/Å),Fy (meV/Å),Fz (meV/Å),work (meV)
N1,2.474,-3.239,1.765,2.462,-3.187,1.962,5817,9892,9814,1189
C2,2.657,-1.875,1.641,2.739,-1.809,1.555,271,1691,-5875,320
C3,1.456,-0.943,1.807,1.528,-0.911,1.759,1009,1756,-4341,169
C4,1.872,0.640,1.384,1.878,0.536,1.423,-890,-3874,2910,256
C5,0.725,1.558,1.510,0.682,1.463,1.609,-881,-649,2053,151
C6,-0.487,0.977,0.835,-0.518,1.009,0.796,-1210,7459,-2635,189
O7,-0.143,1.251,-0.624,-0.143,1.164,-0.576,1229,-552,2889,93
C8,-1.150,1.101,-1.393,-1.113,1.154,-1.530,9023,-83,-9079,787
C9,-0.760,1.070,-2.981,-0.651,1.203,-2.848,8842,-959,11762,1200
C10,-1.502,1.415,-3.866,-1.549,1.226,-3.902,-10625,315,-6743,341
C11,-3.044,1.244,-3.681,-2.922,1.199,-3.661,4644,853,7701,341
C12,-3.391,1.104,-2.230,-3.376,1.148,-2.352,1814,147,-7811,493
C13,-2.353,1.020,-1.318,-2.483,1.123,-1.281,-12257,613,6525,949
C14,-0.715,-0.381,1.027,-0.868,-0.443,1.102,-12819,3615,4676,1044
C15,0.205,-1.235,0.829,0.335,-1.363,0.920,10132,-10549,2957,1468
H16,2.019,-3.777,1.362,1.853,-3.637,1.293,-11281,-9486,-9290,593
H17,3.238,-3.745,1.832,3.319,-3.725,1.971,5164,-2007,1169,270
H18,3.558,-1.562,2.078,3.557,-1.440,2.176,723,413,1774,112
H19,3.108,-1.697,0.500,3.063,-1.723,0.509,-1359,212,1730,36
H20,1.102,-1.061,2.759,1.246,-0.973,2.817,-911,384,2701,30
H21,2.675,0.840,2.025,2.706,0.875,2.049,1046,858,1227,46
H22,2.282,0.713,0.448,2.215,0.591,0.385,695,-505,-2607,90
H23,0.403,1.663,2.552,0.388,1.477,2.661,354,-21,169,9
H24,1.080,2.514,1.216,0.937,2.485,1.325,-559,1029,-765,-17
H25,-1.485,1.715,1.001,-1.365,1.663,1.010,2666,-2160,-56,216
H26,0.354,1.107,-3.064,0.416,1.228,-3.018,-887,-299,-218,-51
H27,-1.179,1.397,-4.849,-1.177,1.266,-4.915,605,512,-1901,30
H28,-3.622,1.028,-4.458,-3.622,1.216,-4.484,-2598,-260,-2992,14
H29,-4.398,1.028,-2.000,-4.437,1.125,-2.148,-1509,-272,821,-45
H30,-2.849,1.155,-0.288,-2.868,1.079,-0.274,909,-563,-942,6
H31,-1.218,-0.344,2.231,-1.216,-0.493,2.138,1694,-458,-2756,164
H32,-1.653,-0.796,0.543,-1.693,-0.772,0.469,552,1288,87,1
H33,-0.158,-2.296,1.206,0.047,-2.380,1.190,681,1655,-1234,10
H34,0.700,-1.340,-0.092,0.627,-1.372,-0.134,-86,6,-1723,39

Sum of the work: 10544 meV. Energy above the relaxed shape: 10651 meV